## Reaction enthalpies from bond strengths, calculated (gas phase, 298.15 K, bond dissociation enthalpies in kcal/mol, ±0.5 kcal/mol)

CC(CS(C)(=O)=O)C(C)(C)C + S → CS + CC(C)(C)CCS(C)(=O)=O: ΔH 3.3 kcal/mol
  broken: C-C in CC(CS(C)(=O)=O)C(C)(C)C 84.6, S-H in S 90.9
  formed: C-S in CS 74.4, C-H in CC(C)(C)CCS(C)(=O)=O 97.8

CC(CS(C)(=O)=O)N(C)C + OO → CC(O)N(C)C + CS(=O)(=O)CO: ΔH -54.5 kcal/mol
  broken: C-C in CC(CS(C)(=O)=O)N(C)C 85.1, O-O in OO 50.1
  formed: C-O in CC(O)N(C)C 92.6, C-O in CS(=O)(=O)CO 97.1

CC(CS(C)(=O)=O)S(C)(=O)=O + O → CC(O)(CS(C)(=O)=O)S(C)(=O)=O + [H][H]: ΔH 15.0 kcal/mol
  broken: C-H in CC(CS(C)(=O)=O)S(C)(=O)=O 94.3, O-H in O 118.6
  formed: C-O in CC(O)(CS(C)(=O)=O)S(C)(=O)=O 93.8, H-H in [H][H] 104.1